## Calculated effects of one substituent (isolated molecules, 298.15 K, machine-learned potential, ±2 kJ/mol)

### Bond dissociation enthalpy

| substituent | molecule | product | bond dissociation enthalpy (kJ/mol) |
| --- | --- | --- | --- |
| tert-butyl | CC(C)(C)CC(O)CCl | CC(C)(C)CC([O])CCl + [H] | 447.9 |
| ethyl | CCCC(O)CCl | CCCC([O])CCl + [H] | 451.0 |
| mercapto | OC(CS)CCl | [O]C(CS)CCl + [H] | 454.3 |
| acetoxy | CC(=O)OCC(O)CCl | CC(=O)OCC([O])CCl + [H] | 458.1 |
| methylsulfonyl | CS(=O)(=O)CC(O)CCl | CS(=O)(=O)CC([O])CCl + [H] | 463.1 |

| substituent | molecule | product | bond dissociation enthalpy (kJ/mol) |
| --- | --- | --- | --- |
| amino | CSCCN | [CH2]SC + [CH2]N | 315.3 |
| carbamoyl | CSCCC(N)=O | [CH2]SC + [CH2]C(N)=O | 329.3 |
| dimethoxyphosphoryloxy | COP(=O)(OC)OCCSC | [CH2]OP(=O)(OC)OC + [CH2]SC | 347.6 |
| cyanomethyl | CSCCCC#N | [CH2]SC + [CH2]CC#N | 349.0 |
| phosphono | CSCCP(=O)(O)O | [CH2]SC + [CH2]P(=O)(O)O | 349.6 |

### Proton affinity

| substituent | molecule | product | proton affinity (kJ/mol) |
| --- | --- | --- | --- |
| mercapto | COC(=O)C(S)NC(=O)c1ccccc1 | COC(=O)C(S)NC(=[OH+])c1ccccc1 | 907.2 |
| methylsulfonyl | COC(=O)C(NC(=O)c1ccccc1)S(C)(=O)=O | COC(=O)C(NC(=[OH+])c1ccccc1)S(C)(=O)=O | 912.9 |
| H | COC(=O)CNC(=O)c1ccccc1 | COC(=O)CNC(=[OH+])c1ccccc1 | 921.1 |
| cyclopropyl | COC(=O)C(NC(=O)c1ccccc1)C1CC1 | COC(=O)C(NC(=[OH+])c1ccccc1)C1CC1 | 921.4 |
| methyl | COC(=O)C(C)NC(=O)c1ccccc1 | COC(=O)C(C)NC(=[OH+])c1ccccc1 | 928.5 |